**Reaction enthalpies from bond strengths, computed (isolated molecules, 298.15 K, bond dissociation enthalpies in kJ/mol, machine-learned potential, ±2 kJ/mol)**

CS(=O)(=O)C(CO)CO + hydrogen ([H][H]) → methanol (CO) + CS(=O)(=O)CCO; broken C-C in CS(=O)(=O)C(CO)CO 370.6, H-H in hydrogen ([H][H]) 435.4; formed C-H in methanol (CO) 401.6, C-H in CS(=O)(=O)CCO 423.2; ΔH 806.0 - 824.8 = -18.8 kJ/mol